Computed enthalpies of isomers (gas phase, 298.15 K):

C8H17N3 (±0.9 kJ/mol):

isomer: enthalpy above the lowest of these (kJ/mol)
- C1C[C@H]2CNCNC[C@@H]2CN1: 0.0
- C1C[C@H]2CNCNC[C@H]2CN1: 7.7

C14H18N2OSi (±3 kJ/mol):

- C[Si](C)(C)c1cncnc1OCc1ccccc1: 0.0
- COc1ccc(-c2nccc([Si](C)(C)C)n2)cc1: 28.9
- CC(=O)c1ccc(C)c2c([Si](C)(C)C)nncc12: 103.5

C12H12OS (±3 kJ/mol):

- OCc1ccc(Cc2ccccc2)s1: 0.0
- COc1cscc1Cc1ccccc1: 28.3
- C=C/C=C(/C(=O)S)c1ccc(C)cc1: 33.0
- c1ccc(COCc2cccs2)cc1: 38.0
- CSc1ccc2cc(C3CC3)oc2c1: 72.5
- S[C@@H]1C=C[C@H](Oc2ccccc2)C=C1: 93.8
- C#CCC(=O)SCCc1ccccc1: 128.4
- CC#C[C@H]1CC[C@@H](c2cccs2)C1=O: 143.1
- C=C/C=C(/C(=O)c1cccs1)C1CC1: 171.4
- CC#CCOC(=S)Cc1ccccc1: 171.6
- C(=C/C=C/[C@H]1CO1)/C=C/c1cccs1: 228.9
- C#C[C@H](C=C)OC/C=C/c1cccs1: 324.4

C11H11Cl (±0.9 kJ/mol):

- C=CCc1cccc(/C=C/Cl)c1: 0.0
- C=CCc1cccc(/C=C\Cl)c1: 4.2

C7H13ClN2O2S (±2 kJ/mol):

- CC(=O)N[C@H]1NCSC[C@]1(Cl)CO: 0.0
- C[C@](Cl)(NN)[C@H]1SCC[C@@H]1C(=O)O: 48.5
- C=C[C@H]1CN[C@H](Cl)C[C@H]1S(N)(=O)=O: 96.8
- C=C[C@H]1[C@@H](Cl)CNC[C@@H]1S(N)(=O)=O: 111.1

C19H25N3OS (±1.4 kJ/mol):

- O=C([C@H]1CS[C@H]2Cc3nccnc3N[C@H]21)[C@@]12CCCC[C@@H]1CCC2: 0.0
- O=C([C@H]1CS[C@H]2Cc3nccnc3N[C@H]21)[C@@]12CCCC[C@H]1CCC2: 7.8
- O=C([C@H]1CS[C@H]2Cc3nccnc3N[C@@H]21)[C@]12CCCC[C@H]1CCC2: 8.8
- O=C([C@H]1CS[C@H]2Cc3nccnc3N[C@@H]21)[C@]12CCCC[C@@H]1CCC2: 12.3

C9H14N2 (±2 kJ/mol):

- CC(C)(C)c1cccc(N)n1: 0.0
- CC(C)(C)c1ncccc1N: 45.3
- CCCNc1cccc(N)c1: 47.7
- CC(C)c1ccnc(CN)c1: 51.6
- Cc1cccc(NCCN)c1: 61.0
- C=Cc1nc(C(C)(C)C)c[nH]1: 66.5
- CC(C)(C)Nc1cccnc1: 68.4
- CCNc1cccc(CN)c1: 69.6
- CCc1cnccc1N(C)C: 107.3
- CC(C)c1ccc(NN)cc1: 131.7
- CCc1cc(C(C)C)cnn1: 132.7
- CN(/C=C/C#N)CC1CCC1: 219.6

C9H17NOS (±0.9 kJ/mol):

- CC[C@H]1CN[C@H](C=O)[C@H](SC)C1: 0.0
- CC[C@H]1CN[C@H](C=O)[C@@H](SC)C1: 1.9
- CC[C@H]1CN[C@@H](C=O)[C@@H](SC)C1: 3.8
- CC[C@H]1CN[C@@H](C=O)[C@H](SC)C1: 8.6